Isomers of C7H9ClN2 (computed, isolated molecules, 298.15 K, ±1.9 kJ/mol)

isomer: enthalpy above the lowest of these (kJ/mol)
CN(C)c1ccncc1Cl: 0.0
CN(C)c1cnccc1Cl: 5.7